# Conformers (calculated, isolated molecules, atoms numbered as in the SMILES, hydrogens last, machine-learned potential, ±0.1 kcal/mol)

## C=CC[C@H](CCC(F)(F)F)C1CC1

conformer: shape | energy above the lowest (kcal/mol)
1: C1-C2-C3-C4 -121°; C2-C3-C4-C5 57°; C3-C4-C5-C6 59°; C4-C5-C6-C7 175°; C5-C6-C7-F8 60° | 0.00
2: C1-C2-C3-C4 -117°; C2-C3-C4-C5 64°; C3-C4-C5-C6 172°; C4-C5-C6-C7 -178°; C5-C6-C7-F8 59° | 0.08
3: C1-C2-C3-C4 -110°; C2-C3-C4-C5 -65°; C3-C4-C5-C6 175°; C4-C5-C6-C7 -178°; C5-C6-C7-F8 60° | 0.22
4: C1-C2-C3-C4 -112°; C2-C3-C4-C5 -56°; C3-C4-C5-C6 -60°; C4-C5-C6-C7 -177°; C5-C6-C7-F8 -60° | 0.61
5: C1-C2-C3-C4 -121°; C2-C3-C4-C5 -168°; C3-C4-C5-C6 -64°; C4-C5-C6-C7 -179°; C5-C6-C7-F8 180° | 0.81

## C=CC[C@H](Cl)CC[N+](=O)[O-]

1: C1-C2-C3-C4 -123°; C2-C3-C4-Cl5 -173°; C3-C4-C6-C7 -176°; C4-C6-C7-N8 66°; C6-C7-N8-O9 -164° | 0.00
2: C1-C2-C3-C4 119°; C2-C3-C4-Cl5 64°; C3-C4-C6-C7 -177°; C4-C6-C7-N8 63°; C6-C7-N8-O9 -154° | 0.06